Computed tautomers (gas phase, 298.15 K, ±0.6 kcal/mol)

| tautomer A | tautomer B | ΔH (A to B) (kcal/mol) | ΔG (A to B) (kcal/mol) | B at equilibrium (%) |
| --- | --- | --- | --- | --- |
| CCC(O)=Nc1cccc(N(C)C)c1 | CCC(=O)Nc1cccc(N(C)C)c1 | -11.2 | -11.6 | >99 |
| CC=C(O)Nc1cccc(N(C)C)c1 | CCC(=O)Nc1cccc(N(C)C)c1 | -23.7 | -23.8 | >99 |